**Electron affinities of radicals (computed, gas phase, 298.15 K, ±2 kJ/mol)**

radical: anion; electron affinity (kJ/mol)
CC(C)(C)[CH]C(=O)C=CCF: CC(C)(C)[CH-]C(=O)C=CCF; 215